# Conformers, computed (isolated molecules, atoms numbered as in the SMILES, hydrogens last, ±0.1 kcal/mol)

## CC(C)[C@@H]1CCC[C@@H](C)N1CCO

conformer,shape,energy above the lowest (kcal/mol)
1,C1-C2-C4-C5 175°; C8-N10-C11-C12 73°; N10-C11-C12-O13 46°; C11-C12-O13-H36 -32°; C2 on C4 equatorial; C9 on C8 axial; C11 on N10 axial; hydrogen bond O13-H···N10 2.11 Å,0.00
2,C1-C2-C4-C5 -94°; C8-N10-C11-C12 80°; N10-C11-C12-O13 52°; C11-C12-O13-H36 -38°; C2 on C4 equatorial; C9 on C8 axial; C11 on N10 axial; hydrogen bond O13-H···N10 2.16 Å,2.13
3,C1-C2-C4-C5 179°; C8-N10-C11-C12 -111°; N10-C11-C12-O13 -179°; C11-C12-O13-H36 -180°; C2 on C4 axial; C9 on C8 equatorial; C11 on N10 axial,2.90
4,C1-C2-C4-C5 -71°; C8-N10-C11-C12 -128°; N10-C11-C12-O13 174°; C11-C12-O13-H36 177°; C2 on C4 equatorial; C9 on C8 axial; C11 on N10 equatorial,3.56
5,C1-C2-C4-C5 -83°; C8-N10-C11-C12 -147°; N10-C11-C12-O13 52°; C11-C12-O13-H36 -38°; C2 on C4 axial; C9 on C8 equatorial; C11 on N10 axial; hydrogen bond O13-H···N10 2.15 Å,3.59

## CC(C)[C@@H]1CCC[C@@](CC[N+](=O)[O-])(C(N)=O)C1

conformer,shape,energy above the lowest (kcal/mol)
1,C1-C2-C4-C5 -67°; C7-C8-C9-C10 73°; C8-C9-C10-N11 -68°; C9-C10-N11-O12 116°; C7-C8-C14-N15 -26°; C2 on C4 equatorial; C9 on C8 equatorial; C14 on C8 axial,0.00
2,C1-C2-C4-C5 -67°; C7-C8-C9-C10 61°; C8-C9-C10-N11 179°; C9-C10-N11-O12 85°; C7-C8-C14-N15 157°; C2 on C4 equatorial; C9 on C8 equatorial; C14 on C8 axial,0.74
3,C1-C2-C4-C5 179°; C7-C8-C9-C10 173°; C8-C9-C10-N11 -85°; C9-C10-N11-O12 -14°; C7-C8-C14-N15 -23°; C2 on C4 equatorial; C9 on C8 equatorial; C14 on C8 axial,1.10
4,C1-C2-C4-C5 -179°; C7-C8-C9-C10 179°; C8-C9-C10-N11 -178°; C9-C10-N11-O12 -20°; C7-C8-C14-N15 -37°; C2 on C4 equatorial; C9 on C8 equatorial; C14 on C8 axial,1.21
5,C1-C2-C4-C5 -64°; C7-C8-C9-C10 -69°; C8-C9-C10-N11 -79°; C9-C10-N11-O12 -39°; C7-C8-C14-N15 158°; C2 on C4 equatorial; C9 on C8 equatorial; C14 on C8 axial,1.59

## CC(C)[C@@H]1CCC[C@](CC[N+](=O)[O-])(C(N)=O)C1

conformer,shape,energy above the lowest (kcal/mol)
1,C1-C2-C4-C5 -71°; C7-C8-C9-C10 -56°; C8-C9-C10-N11 179°; C9-C10-N11-O12 84°; C7-C8-C14-N15 -140°; C2 on C4 equatorial; C9 on C8 axial; C14 on C8 equatorial,0.00
2,C1-C2-C4-C5 69°; C7-C8-C9-C10 -58°; C8-C9-C10-N11 176°; C9-C10-N11-O12 -45°; C7-C8-C14-N15 -42°; C2 on C4 equatorial; C9 on C8 axial; C14 on C8 equatorial,0.85
3,C1-C2-C4-C5 -168°; C7-C8-C9-C10 -171°; C8-C9-C10-N11 -65°; C9-C10-N11-O12 111°; C7-C8-C14-N15 -167°; C2 on C4 axial; C9 on C8 equatorial; C14 on C8 axial; hydrogen bond N15-H···O12 2.19 Å,0.86
4,C1-C2-C4-C5 68°; C7-C8-C9-C10 -67°; C8-C9-C10-N11 125°; C9-C10-N11-O12 126°; C7-C8-C14-N15 -48°; C2 on C4 equatorial; C9 on C8 axial; C14 on C8 equatorial,0.91
5,C1-C2-C4-C5 -67°; C7-C8-C9-C10 176°; C8-C9-C10-N11 -174°; C9-C10-N11-O12 124°; C7-C8-C14-N15 -71°; C2 on C4 equatorial; C9 on C8 axial; C14 on C8 equatorial,0.98